Calculated bonds broken and formed (isolated molecules, 298.15 K, bond dissociation enthalpies in kJ/mol, ±1.9 kJ/mol):

CCC(Br)C(C)=O + water (O) → methanol (CO) + CCC(Br)C=O: ΔH 91.8 kJ/mol
  broken: C-C in CCC(Br)C(C)=O 354.4, O-H in water (O) 496.4
  formed: C-O in methanol (CO) 384.1, C-H in CCC(Br)C=O 374.9

CCC(Br)C(C)C + chloromethane (CCl) → CCCC(Br)C(C)C + hydrogen chloride (Cl): ΔH -31.2 kJ/mol
  broken: C-H in CCC(Br)C(C)C 426.4, C-Cl in chloromethane (CCl) 349.7
  formed: C-C in CCCC(Br)C(C)C 376.2, H-Cl in hydrogen chloride (Cl) 431.1

CCC(Br)CC + methane (C) → CCC(C)Br + ethane (CC): ΔH 11.8 kJ/mol
  broken: C-C in CCC(Br)CC 372.5, C-H in methane (C) 438.0
  formed: C-C in CCC(C)Br 375.9, C-H in ethane (CC) 422.8

CCC(Br)CC(C)=O + chlorine (ClCl) → CCC(Br)CC(=O)CCl + hydrogen chloride (Cl): ΔH -103.6 kJ/mol
  broken: C-H in CCC(Br)CC(C)=O 403.5, Cl-Cl in chlorine (ClCl) 242.0
  formed: C-Cl in CCC(Br)CC(=O)CCl 318.0, H-Cl in hydrogen chloride (Cl) 431.1

CCC(Br)CCl + ammonia (N) → NCl + CCC(C)Br: ΔH 119.5 kJ/mol
  broken: Cl-C in CCC(Br)CCl 344.7, N-H in ammonia (N) 448.6
  formed: Cl-N in NCl 256.4, C-H in CCC(C)Br 417.4